Bonds broken and formed, calculated (isolated molecules, 298.15 K, bond dissociation enthalpies in kcal/mol, ±0.6 kcal/mol)

CC(C)c1cccc(OCC(F)(F)F)c1 + ammonia, N → CC(C)N + FC(F)(F)COc1ccccc1
Broken: C-C in CC(C)c1cccc(OCC(F)(F)F)c1 101.0, N-H in ammonia, N 107.2
Formed: C-N in CC(C)N 85.9, C-H in FC(F)(F)COc1ccccc1 112.7
ΔH = 208.2 - 198.6 = 9.6 kcal/mol

CC(C)c1cccc(OCN)c1 + hydrogen chloride, Cl → CC(C)(Cl)c1cccc(OCN)c1 + hydrogen, [H][H]
Broken: C-H in CC(C)c1cccc(OCN)c1 87.3, Cl-H in hydrogen chloride, Cl 103.0
Formed: C-Cl in CC(C)(Cl)c1cccc(OCN)c1 73.6, H-H in hydrogen, [H][H] 104.1
ΔH = 190.3 - 177.7 = 12.6 kcal/mol